## Computed conformers (isolated molecules, atoms numbered as in the SMILES, hydrogens last, ±0.1 kcal/mol)

### CC(=O)N[C@H]1CCC[C@@H](C(F)(F)F)C1

| conformer | shape | relative energy (kcal/mol) |
| --- | --- | --- |
| 1 | C1-C2-N4-C5 175°; C2-N4-C5-C6 157°; C8-C9-C10-F11 62°; N4 on C5 equatorial; C10 on C9 equatorial | 0.00 |
| 2 | C1-C2-N4-C5 177°; C2-N4-C5-C6 -62°; C8-C9-C10-F11 -178°; N4 on C5 equatorial; C10 on C9 equatorial | 1.64 |
| 3 | C1-C2-N4-C5 -13°; C2-N4-C5-C6 152°; C8-C9-C10-F11 62°; N4 on C5 equatorial; C10 on C9 equatorial | 2.92 |
| 4 | C1-C2-N4-C5 13°; C2-N4-C5-C6 86°; C8-C9-C10-F11 62°; N4 on C5 equatorial; C10 on C9 equatorial | 3.01 |
| 5 | C1-C2-N4-C5 -178°; C2-N4-C5-C6 84°; C8-C9-C10-F11 -61°; N4 on C5 axial; C10 on C9 axial | 3.49 |

### CO[SiH2][N+](=O)[O-]

| conformer | shape | relative energy (kcal/mol) |
| --- | --- | --- |
| 1 | C1-O2-Si3-N4 68°; O2-Si3-N4-O5 -14° | 0.00 |
| 2 | C1-O2-Si3-N4 180°; O2-Si3-N4-O5 -89° | 4.57 |

### OC/C=N\CBr

| conformer | shape | relative energy (kcal/mol) |
| --- | --- | --- |
| 1 | H7-O1-C2-C3 85°; O1-C2-C3-N4 -28°; C3-N4-C5-Br6 -64° | 0.00 |
| 2 | H7-O1-C2-C3 -70°; O1-C2-C3-N4 106°; C3-N4-C5-Br6 -70° | 0.12 |
| 3 | H7-O1-C2-C3 69°; O1-C2-C3-N4 -153°; C3-N4-C5-Br6 -68° | 0.38 |
| 4 | H7-O1-C2-C3 -63°; O1-C2-C3-N4 -69°; C3-N4-C5-Br6 -89° | 2.06 |
| 5 | H7-O1-C2-C3 -64°; O1-C2-C3-N4 -56°; C3-N4-C5-Br6 -132° | 2.44 |

### c1cc(CC[C@H]2CCCc3nncnc32)cnn1

| conformer | shape | relative energy (kcal/mol) |
| --- | --- | --- |
| 1 | C2-C3-C4-C5 57°; C3-C4-C5-C6 57°; C4-C5-C6-C7 60° | 0.00 |
| 2 | C2-C3-C4-C5 103°; C3-C4-C5-C6 -69°; C4-C5-C6-C7 -59° | 0.21 |
| 3 | C2-C3-C4-C5 -94°; C3-C4-C5-C6 -177°; C4-C5-C6-C7 -64° | 0.47 |
| 4 | C2-C3-C4-C5 -107°; C3-C4-C5-C6 53°; C4-C5-C6-C7 -88° | 0.54 |
| 5 | C2-C3-C4-C5 -77°; C3-C4-C5-C6 -54°; C4-C5-C6-C7 160° | 0.65 |